# (AlP)16 clusters by shape (±1.7 kJ/mol), calculated

| shape | neighbours per atom | length × width × height (Å) | energy above the lowest of the shapes tried (kJ/mol) |
| --- | --- | --- | --- |
| stack of 4 rings of 8 atoms | 3.5 | 7.4 × 6.1 × 6.1 | 621 |
| hollow cage | 3.0 | 8.1 × 7.6 × 7.6 | 0 |

Lowest (Å):
P 0.324 -0.350 4.362
Al -1.712 -0.137 3.298
Al 0.382 1.692 3.291
P -1.875 2.164 3.321
Al 1.470 -1.665 2.903
P -3.073 -1.724 2.347
Al -1.450 -3.092 1.469
P 0.621 -3.685 2.293
P 2.130 2.827 2.326
P 3.582 -1.093 2.282
Al 3.264 1.034 1.448
Al -2.283 2.619 1.130
Al 1.071 3.536 0.415
P -1.097 4.247 0.074
Al -3.643 -0.588 0.434
P -4.058 1.654 0.087
P -1.320 -4.139 -0.582
P -3.797 -1.312 -1.750
Al -1.837 -2.437 -2.000
Al 0.850 -3.617 -0.000
Al 3.474 -1.324 -0.010
P 2.648 -3.032 -1.304
P 4.277 0.755 -0.605
P 1.799 3.581 -1.773
Al 2.653 1.487 -2.020
Al -0.470 3.177 -1.871
Al -3.093 0.882 -1.861
P -1.702 1.932 -3.357
P -0.539 -2.057 -3.829
Al -0.208 0.222 -3.701
Al 1.542 -1.775 -2.876
P 2.094 0.245 -3.842

---

# (CdO)24 clusters by shape (±0.4 kcal/mol)

| shape | neighbours per atom | length × width × height (Å) | energy above the lowest of the shapes tried (kcal/mol) |
| --- | --- | --- | --- |
| stack of 8 rings of 6 atoms | 3.8 | 15.1 × 4.7 × 4.1 | 57.3 |
| block of 3 × 4 × 4 atoms | 4.3 | 7.0 × 7.0 × 4.8 | 0.0 |
| block of 2 × 4 × 6 atoms | 4.2 | 11.1 × 7.0 × 2.5 | 40.9 |
| stack of 6 rings of 8 atoms | 3.7 | 10.9 × 5.6 × 5.5 | 53.6 |
| stack of 4 rings of 12 atoms | 3.5 | 8.2 × 8.2 × 6.7 | 94.8 |

Lowest (Å):
Cd -0.013 0.015 0.019
O -0.193 -0.209 2.139
Cd -0.134 -0.175 4.338
O -0.017 -0.077 6.489
O -0.190 2.135 -0.210
Cd -0.236 2.100 2.100
O -0.253 2.093 4.315
Cd -0.139 2.074 6.583
Cd -0.129 4.334 -0.177
O -0.252 4.315 2.090
Cd -0.240 4.308 4.304
O -0.202 4.273 6.613
O -0.009 6.485 -0.083
Cd -0.133 6.583 2.068
O -0.198 6.619 4.266
Cd -0.026 6.393 6.386
O 2.138 -0.195 -0.187
Cd 2.134 -0.263 2.119
O 2.131 -0.270 4.278
Cd 2.127 -0.161 6.576
Cd 2.136 2.113 -0.262
O 2.133 2.054 2.055
Cd 2.130 2.074 4.340
O 2.126 2.139 6.685
O 2.136 4.273 -0.270
Cd 2.133 4.338 2.074
O 2.129 4.359 4.358
Cd 2.125 4.298 6.675
Cd 2.135 6.571 -0.165
O 2.132 6.681 2.134
Cd 2.129 6.676 4.295
O 2.124 6.604 6.602
Cd 4.287 0.017 0.025
O 4.462 -0.206 2.146
Cd 4.396 -0.172 4.344
O 4.272 -0.075 6.495
O 4.463 2.137 -0.203
Cd 4.503 2.103 2.107
O 4.513 2.095 4.323
Cd 4.391 2.076 6.590
Cd 4.401 4.336 -0.171
O 4.518 4.318 2.097
Cd 4.500 4.310 4.312
O 4.453 4.275 6.622
O 4.280 6.487 -0.077
Cd 4.397 6.585 2.074
O 4.455 6.620 4.274
Cd 4.274 6.395 6.394

---

# (CsF)3 clusters by shape (from a machine-learned potential, ±0.4 kcal/mol)

| shape | neighbours per atom | length × width × height (Å) | energy above the lowest (kcal/mol) |
| --- | --- | --- | --- |
| chain | 1.7 | 13.1 × 0.0 × 0.0 | 37.6 |
| flat sheet | 2.3 | 5.2 × 3.2 × 0.6 | 0.0 |

Lowest (Å):
Cs 1.407 -0.722 -3.138
F 0.179 1.196 -2.052
F 0.059 -2.212 -1.410
Cs -1.453 0.048 -0.236
F -1.521 -1.874 1.654
Cs -0.352 -3.859 0.625

---

# (CsI)16 clusters by shape (±1.7 kJ/mol)

shape                        neighbours per atom  length × width × height (Å)  energy above the lowest of the shapes tried (kJ/mol)
hollow cage                  3.0                  12.5 × 11.4 × 11.4           294
block of 2 × 2 × 8 atoms     3.8                  26.0 × 3.8 × 3.8             85
block of 2 × 4 × 4 atoms     4.0                  11.3 × 11.3 × 3.8            0
stack of 4 rings of 8 atoms  3.5                  11.2 × 9.1 × 9.0             160

Lowest (Å):
atom,x,y,z
Cs,0.168,0.326,0.332
I,0.085,0.196,3.988
Cs,0.091,0.209,7.733
I,0.156,0.287,11.422
I,0.086,3.981,0.192
Cs,0.068,3.965,3.963
I,0.077,3.951,7.737
Cs,0.098,3.974,11.478
Cs,0.092,7.726,0.210
I,0.056,7.736,3.951
Cs,0.101,7.723,7.722
I,0.087,7.715,11.491
I,0.158,11.414,0.277
Cs,0.072,11.477,3.964
I,0.081,11.493,7.708
Cs,0.151,11.369,11.363
I,3.766,0.286,0.281
Cs,3.825,0.223,3.968
I,3.831,0.190,7.712
Cs,3.753,0.339,11.367
Cs,3.827,3.974,0.216
I,3.849,3.966,3.958
Cs,3.860,3.963,7.730
I,3.839,3.994,11.499
I,3.831,7.720,0.186
Cs,3.841,7.737,3.960
I,3.886,7.741,7.737
Cs,3.826,7.739,11.482
Cs,3.756,11.376,0.329
I,3.812,11.505,3.983
Cs,3.821,11.486,7.725
I,3.749,11.427,11.413

---

# (RbCl)8 clusters by shape (±0.017 eV)

| shape | neighbours per atom | length × width × height (Å) | energy above the lowest (eV) |
| --- | --- | --- | --- |
| stack of 2 rings of 8 atoms | 3.0 | 7.5 × 7.5 × 3.1 | 0.82 |
| block of 2 × 2 × 4 atoms | 3.5 | 9.4 × 3.3 × 3.3 | 0.00 |

Lowest (Å):
16
Rb8Cl8
Rb     -1.742      4.719      2.366
Cl      0.546     -4.267     -2.289
Cl      1.986     -0.352     -0.763
Rb     -3.154      0.815      0.870
Cl     -1.903      1.529     -1.985
Cl     -4.317      3.723      1.010
Rb      0.775      2.571     -0.576
Rb     -0.640     -4.925      0.472
Rb     -3.096      4.390     -1.734
Rb     -0.689     -1.385     -2.183
Cl     -0.534      5.416     -0.375
Cl     -0.484      1.869      2.279
Cl     -1.924     -2.097      0.680
Rb      0.743     -1.050      2.099
Rb      3.106     -3.252     -0.918
Cl      1.934     -3.943      1.841

---

# ZnS clusters by size (errors not measured)

| units | neighbours per atom | mean bond (Å) | binding energy per unit, from single units (kJ/mol) |
| --- | --- | --- | --- |
| 2 | 2.0 | 2.22 | 207 |
| 3 | 2.0 | 2.16 | 302 |
| 4 | 2.0 | 2.14 | 320 |
| 5 | 2.0 | 2.14 | 322 |
| 6 | 3.0 | 2.31 | 346 |
| 8 | 3.0 | 2.29 | 362 |